Geometry and vibrations, computed (isolated molecules, Å, at the energy minimum)

**COC(=O)[C@@]1(Cl)C[C@@H](C)[C@@H]2C[C@@H](C(F)(F)S)NC[C@@H]21, C12H18ClF2NO2S**

Vibrational wavenumbers, cm⁻¹: 36, 42, 51, 75, 86, 105, 134, 147, 158, 176, 202, 211, 222, 251, 257, 279, 296, 306, 334, 349, 354, 370, 389, 403, 428, 442, 456, 520, 532, 583, 613, 654, 700, 740, 789, 808, 837, 847, 862, 881, 896, 912, 946, 965, 983, 1003, 1012, 1040, 1049, 1064, 1083, 1103, 1121, 1138, 1153, 1161, 1179, 1185, 1198, 1218, 1223, 1239, 1244, 1266, 1289, 1290, 1316, 1322, 1332, 1352, 1352, 1370, 1381, 1398, 1407, 1411, 1418, 1479, 1486, 1491, 1495, 1497, 1504, 1507, 1508, 1512, 1787, 2680, 3011, 3032, 3040, 3045, 3050, 3064, 3067, 3076, 3084, 3096, 3106, 3117, 3119, 3139, 3151, 3185, 3486
Zero-point energy: 186.9 kcal/mol
Entropy at 298.15 K (vibrations below 60 cm^-1 counted as 60): 592.4 J/(mol K)
Rotational constants (GHz): 0.598, 0.165, 0.157

37
COC(=O)[C@@]1(Cl)C[C@@H](C)[C@@H]2C[C@@H](C(F)(F)S)NC[C@@H]21 C12H18ClF2NO2S
O 0.6692 -3.0757 1.4189
C -0.3468 -2.4812 1.1662
C 0.5007 -0.1095 -0.3871
S -0.7470 4.8321 -1.8927
H 3.4716 -0.2014 1.4543
C -0.9039 -0.2201 0.2265
C -1.4981 1.1634 0.5021
C -1.2314 -4.4131 0.2154
H 1.2623 -1.0843 2.6184
H -0.9495 1.6670 1.3008
H 0.0963 0.5030 -2.4148
H -2.5295 1.0698 0.8346
Cl -1.9270 -0.9879 2.7023
H 0.4611 2.7063 -0.3416
C -0.1098 3.1968 -2.3069
N -1.4606 2.0315 -0.6716
H 0.7743 -1.0900 -0.7908
O -1.3890 -3.0239 0.5335
H -2.0093 1.6147 -1.4175
H -0.4070 -4.5474 -0.4801
H 1.5618 1.2512 0.9191
C -0.0943 2.2155 -1.1435
H 1.6327 1.0805 -1.7861
H 0.3971 0.4476 2.7236
H -1.6841 4.3124 -1.0869
H 3.2789 -0.1040 -0.2945
F 1.1491 3.3630 -2.7835
C 1.4366 0.1713 0.8120
C 2.8104 -0.4547 0.6261
C -0.5912 -1.0096 1.5022
C 0.6801 -0.3608 2.0531
H 2.7260 -1.5407 0.5805
F -0.8258 2.6458 -3.3314
H -1.0344 -4.9834 1.1187
C 0.5881 0.9039 -1.5261
H -1.5884 -0.7733 -0.4179
H -2.1694 -4.7148 -0.2351

**COC(=O)[C@@]1(Cl)C[C@@H](C)[C@H]2C[C@@H](C(F)(F)S)NC[C@@H]21, C12H18ClF2NO2S**

Vibrational wavenumbers, cm⁻¹: 32, 37, 47, 55, 90, 99, 124, 132, 153, 168, 213, 222, 224, 232, 248, 271, 285, 301, 320, 331, 342, 373, 389, 422, 424, 456, 478, 510, 553, 587, 599, 647, 662, 707, 773, 777, 814, 838, 863, 889, 918, 931, 940, 967, 996, 1015, 1039, 1048, 1064, 1076, 1096, 1115, 1125, 1143, 1155, 1167, 1176, 1185, 1204, 1220, 1228, 1235, 1248, 1267, 1289, 1293, 1307, 1324, 1330, 1345, 1369, 1372, 1387, 1393, 1404, 1418, 1430, 1480, 1486, 1492, 1497, 1504, 1505, 1507, 1512, 1517, 1790, 2702, 2946, 2984, 3012, 3026, 3029, 3044, 3054, 3062, 3068, 3103, 3109, 3115, 3117, 3131, 3151, 3185, 3530
Zero-point energy: 186.7 kcal/mol
Entropy at 298.15 K (vibrations below 60 cm^-1 counted as 60): 597.5 J/(mol K)
Rotational constants (GHz): 0.617, 0.162, 0.155

37
COC(=O)[C@@]1(Cl)C[C@@H](C)[C@H]2C[C@@H](C(F)(F)S)NC[C@@H]21 C12H18ClF2NO2S
C -0.2166 -1.1259 0.2001
C -2.7603 -0.3781 2.9766
H 0.4499 0.9108 0.2999
H -0.9032 -1.6957 -0.4350
O 1.9638 1.2452 -3.2077
H 3.1308 2.1189 -4.5983
C -2.1459 -0.4728 1.5920
H 2.5783 -0.2272 -0.9603
H -2.2255 0.3420 -1.0082
C -0.1884 0.2963 -0.3458
C 2.1424 -1.5108 1.1427
H 2.9173 3.0885 -3.1123
H -2.9497 1.3277 1.1109
C -0.7724 -1.1410 1.6130
F -2.8076 -1.6109 3.5426
H 1.5957 2.9776 -4.2869
F -4.0656 0.0060 2.8471
O 0.7079 2.5318 -1.8632
S -1.8799 0.7789 4.0454
H -2.8382 -1.1095 1.0179
C 1.2087 -1.6591 -0.0519
Cl -0.4570 -0.6179 -2.9235
C -1.5714 0.9091 -0.3331
H 1.1599 -2.7144 -0.3215
H 1.8079 -2.1083 1.9899
C 2.4300 2.4446 -3.8392
H 2.2040 -0.4704 1.4673
H 2.0235 -1.4303 -2.1107
H -2.4735 0.3002 5.1461
H -0.1213 -0.5855 2.2892
C 1.0692 1.4456 -2.2368
C 1.7162 -0.8275 -1.2609
H 3.1491 -1.8355 0.8790
H -0.8694 -2.1582 1.9936
N -2.0463 0.8753 1.0537
C 0.5811 0.1353 -1.6491
H -1.5437 1.9451 -0.6628

**COC(=O)[C@@]1(Cl)C[C@@H](C)[C@H]2C[C@@H](C(F)(F)S)NC[C@H]21, C12H18ClF2NO2S**

Vibrational wavenumbers, cm⁻¹: 14, 46, 59, 71, 95, 99, 118, 154, 158, 171, 190, 220, 226, 248, 267, 271, 284, 313, 328, 331, 341, 374, 394, 419, 442, 457, 482, 504, 538, 571, 612, 622, 685, 705, 762, 772, 778, 831, 855, 883, 903, 920, 932, 964, 985, 989, 1013, 1048, 1076, 1080, 1090, 1115, 1122, 1135, 1160, 1173, 1178, 1185, 1193, 1207, 1218, 1222, 1226, 1273, 1282, 1302, 1310, 1324, 1338, 1351, 1358, 1377, 1382, 1395, 1400, 1408, 1421, 1479, 1486, 1494, 1497, 1498, 1507, 1508, 1512, 1526, 1789, 2686, 2993, 3035, 3037, 3041, 3047, 3062, 3064, 3066, 3084, 3109, 3111, 3115, 3121, 3124, 3149, 3184, 3573
Zero-point energy: 186.8 kcal/mol
Entropy at 298.15 K (vibrations below 60 cm^-1 counted as 60): 594.2 J/(mol K)
Rotational constants (GHz): 0.521, 0.184, 0.160

37
COC(=O)[C@@]1(Cl)C[C@@H](C)[C@H]2C[C@@H](C(F)(F)S)NC[C@H]21 C12H18ClF2NO2S
C 2.5039 -1.3230 -3.6996
H -1.9938 -2.1728 -1.3634
C -0.5172 -0.6059 -1.7081
F 1.8694 2.8960 3.1936
H 1.9886 2.1240 0.4652
C -1.2365 0.7353 0.2305
H -1.7258 1.7006 0.0867
H 3.1788 -1.6637 -2.9185
C -0.0874 0.5786 -0.8147
F -0.0298 2.2279 4.0086
N 1.5737 1.3124 0.8963
C -0.6799 0.7126 1.6544
H -3.7029 -1.7262 0.8022
C 0.9875 1.8585 3.1889
H 0.0263 1.4732 -1.4255
H 2.0608 0.2935 -0.8308
H -2.3236 -1.4220 1.8518
C 1.2461 0.3079 -0.1091
O 0.8967 -2.5286 -2.0175
H -0.3227 -0.2813 1.9283
H 2.1626 -2.1791 -4.2749
C -1.4084 -1.4436 -0.8077
H 2.4894 0.1956 2.8016
H 1.2266 -0.6769 0.3640
O 1.3836 -0.6380 -3.1240
H -2.9770 -0.0118 -0.7751
C -2.9965 -0.9630 1.1279
H -1.4572 0.9782 2.3681
H -3.5629 -0.1849 1.6396
H 0.0859 2.7002 1.5068
H -0.7660 -1.9904 -0.1119
H 2.9888 -0.5966 -4.3405
C -2.2441 -0.4040 -0.0683
C 0.6467 -1.3848 -2.2974
Cl -1.4951 0.0129 -3.0926
C 0.4651 1.7030 1.7638
S 1.7464 0.3860 3.9013

**C#Cc1cccc(C=O)c1OCC, C11H10O2**

Vibrational wavenumbers, cm⁻¹: 40, 62, 78, 120, 128, 150, 197, 215, 251, 295, 331, 356, 398, 421, 487, 533, 562, 577, 626, 648, 664, 759, 775, 812, 820, 838, 930, 935, 951, 1002, 1026, 1073, 1097, 1144, 1181, 1184, 1248, 1273, 1276, 1306, 1311, 1398, 1413, 1434, 1484, 1492, 1502, 1508, 1529, 1628, 1635, 1744, 2167, 3003, 3018, 3052, 3078, 3134, 3141, 3194, 3204, 3215, 3462
Zero-point energy: 112.2 kcal/mol
Entropy at 298.15 K (vibrations below 60 cm^-1 counted as 60): 465.9 J/(mol K)
Rotational constants (GHz): 1.011, 0.735, 0.440

23
C#Cc1cccc(C=O)c1OCC C11H10O2
C 0.9607 0.9879 2.9440
C -2.6685 -0.3542 0.4538
H -2.8353 -1.4856 -1.9442
C -1.8522 -1.0651 -1.7858
O -0.1195 0.8019 0.8412
H -1.0579 -1.6413 -3.6917
H 0.0407 1.3559 3.3933
C -0.3453 0.1339 -0.3265
H 1.5425 1.8379 2.5944
H 1.5685 -0.2969 1.3220
C -0.8627 -1.1487 -2.7506
C 3.0220 1.1590 -0.8963
O -3.7670 -0.8410 0.2962
C 1.9385 0.6582 -1.0757
H 0.0695 -0.8034 2.1246
H -2.4091 0.1742 1.3812
H 1.1650 -0.6396 -3.2574
C 0.6542 0.0614 1.7973
C 0.3874 -0.5894 -2.5088
C 0.6616 0.0590 -1.3026
H 3.9739 1.6038 -0.7446
C -1.5998 -0.4281 -0.5693
H 1.5329 0.4602 3.7055